**Computed electron affinities of radicals (gas phase, 298.15 K, ±0.5 kcal/mol)**

| radical | anion | electron affinity (kcal/mol) |
| --- | --- | --- |
| O=CC(=O)[C](F)F | O=CC(=O)[C-](F)F | 55.7 |
| C[C](CC(N)=O)C(=O)O | C[C-](CC(N)=O)C(=O)O | 47.9 |
| CC([CH]C(N)=O)C(=O)O | CC([CH-]C(N)=O)C(=O)O | 56.1 |
| CC(CC(N)=O)C([O])=O | CC(CC(N)=O)C(=O)[O-] | 92.9 |
| O=C1OC(F)C[C]1S | O=C1OC(F)C[C-]1S | 48.4 |
| O=C1OC(F)CC1[S] | O=C1OC(F)CC1[S-] | 67.2 |
| NCC[SiH2][O] | NCC[SiH2][O-] | 78.1 |
| [CH2]S(=O)(=O)CCCCl | [CH2-]S(=O)(=O)CCCCl | 56.9 |
| CS(=O)(=O)[CH]CCCl | CS(=O)(=O)[CH-]CCCl | 55.1 |
| COC1C([NH])C1CCO | COC1C([NH-])C1CCO | 37.4 |
| COC1C(N)C1CC[O] | COC1C(N)C1CC[O-] | 49.4 |
| C=C[CH]C(=O)OO | C=C[CH-]C(=O)OO | 50.6 |
| C=CCC(=O)O[O] | C=CCC(=O)O[O-] | 58.1 |
| CCC(CC[NH])CCN | CCC(CC[NH-])CCN | 27.1 |